Bond dissociation enthalpies of COC1SCCCC2(NO)OCCCC12 (calculated, gas phase, 298.15 K, machine-learned potential, ±0.6 kcal/mol):

bond: radicals formed | bond dissociation enthalpy (kcal/mol)
- N-O: COC1SCCCC2([NH])OCCCC12 + hydroxyl radical, [OH] | 63.6
- C-N: COC1SCCC[C]2OCCCC21 + [NH]O | 69.2
- O-H: COC1SCCCC2(N[O])OCCCC12 + hydrogen atom, [H] | 74.8
- C-O: methyl radical, [CH3] + [O]C1SCCCC2(NO)OCCCC12 | 82.1
- C-O: methoxy radical, C[O] + ONC12CCCS[CH]C1CCCO2 | 82.9
- N-H: COC1SCCCC2([N]O)OCCCC12 + hydrogen atom, [H] | 86.4
- C-H: COC1S[CH]CCC2(NO)OCCCC12 + hydrogen atom, [H] | 92.2
- C-H: CO[C]1SCCCC2(NO)OCCCC12 + hydrogen atom, [H] | 92.5
- C-H: COC1SC[CH]CC2(NO)OCCCC12 + hydrogen atom, [H] | 96.0
- C-H: COC1SCCCC2(NO)O[CH]CCC12 + hydrogen atom, [H] | 96.6
- C-H: COC1SCCCC2(NO)OCCC[C]12 + hydrogen atom, [H] | 98.0
- C-H: COC1SCC[CH]C2(NO)OCCCC12 + hydrogen atom, [H] | 98.4
- C-H: COC1SCCCC2(NO)OCC[CH]C12 + hydrogen atom, [H] | 99.5
- C-H: COC1SCCCC2(NO)OC[CH]CC12 + hydrogen atom, [H] | 100.1
- C-H: [CH2]OC1SCCCC2(NO)OCCCC12 + hydrogen atom, [H] | 101.5